Computed conformers of CO[C@H](O)C(=O)CC=O (gas phase, atoms numbered as in the SMILES, hydrogens last, from a machine-learned potential, ±0.1 kcal/mol):

conformer: shape | energy above the lowest (kcal/mol)
1: C1-O2-C3-O4 -65°; O2-C3-O4-H14 -69°; O2-C3-C5-O6 -150°; C3-C5-C7-C8 61°; C5-C7-C8-O9 -4°; hydrogen bond O4-H···O9 1.90 Å | 0.00
2: C1-O2-C3-O4 -78°; O2-C3-O4-H14 -87°; O2-C3-C5-O6 106°; C3-C5-C7-C8 35°; C5-C7-C8-O9 -99°; hydrogen bond O4-H···O6 2.16 Å | 0.73
3: C1-O2-C3-O4 -63°; O2-C3-O4-H14 -95°; O2-C3-C5-O6 114°; C3-C5-C7-C8 176°; C5-C7-C8-O9 -138°; hydrogen bond O4-H···O6 2.07 Å | 1.37
4: C1-O2-C3-O4 -68°; O2-C3-O4-H14 -52°; O2-C3-C5-O6 -103°; C3-C5-C7-C8 -40°; C5-C7-C8-O9 83°; hydrogen bond O4-H···O9 1.97 Å | 1.94
5: C1-O2-C3-O4 56°; O2-C3-O4-H14 -117°; O2-C3-C5-O6 122°; C3-C5-C7-C8 -74°; C5-C7-C8-O9 2°; hydrogen bond O4-H···O6 2.01 Å | 1.95